Calculated bond strengths (isolated molecules, 298.15 K, some bonds left out, ±2 kJ/mol)

COCC(=O)C=C(O)F

bond: radicals formed | bond dissociation enthalpy (kJ/mol)
- C-O: methyl radical, [CH3] + [O]CC(=O)C=C(O)F | 353.0
- C-C: [CH2]OC + O=[C]C=C(O)F | 360.2
- C-C: COC[C]=O + [CH]=C(O)F | 481.7
- C-O: COCC(=O)C=[C]F + hydroxyl radical, [OH] | 547.0
- C-H: [CH2]OCC(=O)C=C(O)F + hydrogen atom, [H] | 406.0
- C-H: CO[CH]C(=O)C=C(O)F + hydrogen atom, [H] | 352.9
- C-H: COCC(=O)[C]=C(O)F + hydrogen atom, [H] | 506.4
- O-H: COCC(=O)C=C([O])F + hydrogen atom, [H] | 372.6

CC(C)c1ccc(N)cc1

- C-C: methyl radical, [CH3] + C[CH]c1ccc(N)cc1 | 316.9
- C-C: isopropyl radical, C[CH]C + Nc1cc[c]cc1 | 423.1
- C-N: CC(C)c1cc[c]cc1 + amino radical, [NH2] | 434.2
- C-H: [CH2]C(C)c1ccc(N)cc1 + hydrogen atom, [H] | 424.4
- C-H: C[C](C)c1ccc(N)cc1 + hydrogen atom, [H] | 360.8
- C-H: CC(C)c1[c]cc(N)cc1 + hydrogen atom, [H] | 467.6
- C-H: CC(C)c1c[c]c(N)cc1 + hydrogen atom, [H] | 472.2
- N-H: CC(C)c1ccc([NH])cc1 + hydrogen atom, [H] | 375.9

COc1csc(CBr)n1

- C-O: methyl radical, [CH3] + [O]c1csc(CBr)n1 | 257.0
- C-O: methoxy radical, C[O] + BrCc1n[c]cs1 | 440.2
- C-C: COc1cs[c]n1 + [CH2]Br | 428.7
- C-Br: [CH2]c1nc(OC)cs1 + bromine atom, [Br] | 221.6
- C-H: [CH2]Oc1csc(CBr)n1 + hydrogen atom, [H] | 411.8
- C-H: COc1[c]sc(CBr)n1 + hydrogen atom, [H] | 501.1
- C-H: COc1csc([CH]Br)n1 + hydrogen atom, [H] | 350.8

BrC1CCCCNC1

- C-Br: bromine atom, [Br] + [CH]1CCCCNC1 | 294.8
- C-H: Br[C]1CCCCNC1 + hydrogen atom, [H] | 400.6
- C-H: BrC1[CH]CCCNC1 + hydrogen atom, [H] | 393.8
- C-H: BrC1C[CH]CCNC1 + hydrogen atom, [H] | 405.2
- C-H: BrC1CC[CH]CNC1 + hydrogen atom, [H] | 405.1
- C-H: BrC1CCC[CH]NC1 + hydrogen atom, [H] | 378.0
- N-H: BrC1CCCC[N]C1 + hydrogen atom, [H] | 400.7

N#Cc1ccccc1S(=O)(=O)C1CNCO1

- C-C: [C]#N + O=S(=O)(c1[c]cccc1)C1CNCO1 | 555.4
- C-S: N#Cc1[c]cccc1 + O=[S](=O)C1CNCO1 | 334.8
- C-S: N#Cc1ccccc1[S](=O)=O + [CH]1CNCO1 | 302.4
- C-H: N#Cc1[c]cccc1S(=O)(=O)C1CNCO1 + hydrogen atom, [H] | 480.2
- C-H: N#Cc1c[c]ccc1S(=O)(=O)C1CNCO1 + hydrogen atom, [H] | 475.4
- C-H: N#Cc1cc[c]cc1S(=O)(=O)C1CNCO1 + hydrogen atom, [H] | 475.3
- C-H: N#Cc1ccc[c]c1S(=O)(=O)C1CNCO1 + hydrogen atom, [H] | 482.4
- C-H: N#Cc1ccccc1S(=O)(=O)[C]1CNCO1 + hydrogen atom, [H] | 396.7
- C-H: N#Cc1ccccc1S(=O)(=O)C1[CH]NCO1 + hydrogen atom, [H] | 397.4
- N-H: N#Cc1ccccc1S(=O)(=O)C1C[N]CO1 + hydrogen atom, [H] | 402.7
- C-H: N#Cc1ccccc1S(=O)(=O)C1CN[CH]O1 + hydrogen atom, [H] | 405.9

OCC1C=CC1

- C-O: hydroxyl radical, [OH] + [CH2]C1C=CC1 | 393.5
- C-C: [CH2]O + [CH]1C=CC1 | 327.7
- O-H: [O]CC1C=CC1 + hydrogen atom, [H] | 441.8
- C-H: O[CH]C1C=CC1 + hydrogen atom, [H] | 398.8
- C-H: OC[C]1C=CC1 + hydrogen atom, [H] | 378.2
- C-H: OCC1[C]=CC1 + hydrogen atom, [H] | 464.0
- C-H: OCC1C=[C]C1 + hydrogen atom, [H] | 465.7
- C-H: OCC1[CH]C=C1 + hydrogen atom, [H] | 382.4